Heats of reaction (computed, isolated molecules, 298.15 K, ±3 kJ/mol)

reaction	ΔH (kJ/mol)	ΔG (kJ/mol)
CC(O)C(=O)OCC1CC1 + methanol (CO) ⇌ O=C(OCC1CC1)C(O)CO + methane (C)	-30	-20
C=C(O)C(=O)OCC1CC1 + water (O) ⇌ O=C(OCC1CC1)C(O)CO	-20	27
methylcyclopropane (CC1CC1) + COC(=O)C(O)CO ⇌ O=C(OCC1CC1)C(O)CO + methane (C)	-25	-14
CCCCOC(=O)C(O)CO ⇌ O=C(OCC1CC1)C(O)CO + hydrogen ([H][H])	146	115
O=C(OC(Cl)C1CC1)C(O)CO + hydrogen chloride (Cl) ⇌ O=C(OCC1CC1)C(O)CO + chlorine (ClCl)	118	116
O=CC(O)C(=O)OCC1CC1 + hydrogen ([H][H]) ⇌ O=C(OCC1CC1)C(O)CO	-95	-56
O=C(O)C(O)CO + hydroxymethylcyclopropane (OCC1CC1) ⇌ O=C(OCC1CC1)C(O)CO + water (O)	-21	-14
CC(C)COC(=O)C(O)CO ⇌ O=C(OCC1CC1)C(O)CO + hydrogen ([H][H])	159	126